**Bond dissociation enthalpies of C=CC=CC=CCOC (computed, gas phase, 298.15 K, machine-learned potential, ±2 kJ/mol)**

bond,radicals formed,bond dissociation enthalpy (kJ/mol)
C-C,[CH]=C (vinyl radical) + [CH]=CC=CCOC,492.1
C-C,[CH]=CC=C + [CH]=CCOC,495.5
C-C,[CH]=CC=CC=C + [CH2]OC,410.6
C-O,[CH2]C=CC=CC=C + C[O] (methoxy radical),260.4
C-O,C=CC=CC=CC[O] + [CH3] (methyl radical),349.4
C-H,[CH]=CC=CC=CCOC + [H] (hydrogen atom),467.9
C-H,C=[C]C=CC=CCOC + [H] (hydrogen atom),404.0
C-H,C=C[C]=CC=CCOC + [H] (hydrogen atom),434.1
C-H,C=CC=[C]C=CCOC + [H] (hydrogen atom),433.0
C-H,C=CC=C[C]=CCOC + [H] (hydrogen atom),407.3
C-H,C=CC=CC=[C]COC + [H] (hydrogen atom),461.2
C-H,C=CC=CC=C[CH]OC + [H] (hydrogen atom),306.3
C-H,[CH2]OCC=CC=CC=C + [H] (hydrogen atom),403.5